# Conformers of NCC(=O)SCC(F)(F)F, computed (isolated molecules, atoms numbered as in the SMILES, hydrogens last, from a machine-learned potential, ±0.4 kJ/mol)

| conformer | shape | ΔE (kJ/mol) |
| --- | --- | --- |
| 1 | H11-N1-C2-C3 -53°; N1-C2-C3-O4 15°; C2-C3-S5-C6 -174°; C3-S5-C6-C7 99°; S5-C6-C7-F8 -179° | 0.00 |
| 2 | H11-N1-C2-C3 -59°; N1-C2-C3-O4 1°; C2-C3-S5-C6 -177°; C3-S5-C6-C7 97°; S5-C6-C7-F8 62° | 0.14 |
| 3 | H11-N1-C2-C3 -44°; N1-C2-C3-O4 27°; C2-C3-S5-C6 -172°; C3-S5-C6-C7 96°; S5-C6-C7-F8 62° | 4.84 |
| 4 | H11-N1-C2-C3 63°; N1-C2-C3-O4 9°; C2-C3-S5-C6 -178°; C3-S5-C6-C7 179°; S5-C6-C7-F8 180° | 6.77 |
| 5 | H11-N1-C2-C3 -44°; N1-C2-C3-O4 30°; C2-C3-S5-C6 -174°; C3-S5-C6-C7 -174°; S5-C6-C7-F8 -179° | 11.92 |